**Deprotonation enthalpies (calculated, isolated molecules, 298.15 K, ±0.5 kcal/mol)**

C1CC2CNC2C1

ion formed: atom; deprotonation enthalpy (kcal/mol)
- C1CC2C[N-]C2C1: N; 392.3

C1CC2CNC2CCN1

- C1CC2CNC2CC[N-]1: N; 388.4
- C1CC2C[N-]C2CCN1: N; 389.0

C1CC2CNC2N1

- C1CC2CNC2[N-]1: N; 382.0
- C1CC2C[N-]C2N1: N; 388.3

C1CC2CNCC2CS1

- C1CC2C[N-]CC2CS1: N; 385.7

C1CC2CNCC2N1

- C1CC2CNCC2[N-]1: N; 383.2
- C1CC2C[N-]CC2N1: N; 384.3